Calculated bonds broken and formed (gas phase, 298.15 K, bond dissociation enthalpies in kJ/mol, ±2 kJ/mol)

Nc1ccc(C2C=CC(c3cccs3)C=C2)cc1 + chloromethane, CCl -> methane, C + Nc1ccc(C2C=CC(c3cccs3)C=C2)c(Cl)c1: ΔH -24.0 kJ/mol
  broken: H-C in Nc1ccc(C2C=CC(c3cccs3)C=C2)cc1 470.1, C-Cl in chloromethane, CCl 349.7
  formed: H-C in methane, C 438.0, C-Cl in Nc1ccc(C2C=CC(c3cccs3)C=C2)c(Cl)c1 405.8

O=C(O)C1C=CCC=C1 + hydrogen chloride, Cl -> O=C(O)C1(Cl)C=CCC=C1 + hydrogen, [H][H]: ΔH 67.0 kJ/mol
  broken: C-H in O=C(O)C1C=CCC=C1 288.6, Cl-H in hydrogen chloride, Cl 431.1
  formed: C-Cl in O=C(O)C1(Cl)C=CCC=C1 217.3, H-H in hydrogen, [H][H] 435.4

O=C(O)CC1C=CCC=C1 + chlorine, ClCl -> O=C(O)CC1(Cl)C=CCC=C1 + hydrogen chloride, Cl: ΔH -125.6 kJ/mol
  broken: C-H in O=C(O)CC1C=CCC=C1 316.6, Cl-Cl in chlorine, ClCl 242.0
  formed: C-Cl in O=C(O)CC1(Cl)C=CCC=C1 253.1, H-Cl in hydrogen chloride, Cl 431.1